Reaction energies, calculated (isolated molecules, 298.15 K, machine-learned potential, ±3 kJ/mol):

| reaction | reaction enthalpy (kJ/mol) |
| --- | --- |
| NCCC(=O)C=CCF + bromine, BrBr -> NCCC(=O)C(Br)C(Br)CF | -103 |
| NCCC(=O)C=CCS + hydrogen chloride, Cl -> NCCC(=O)CC(Cl)CS | -58 |
| NCCC(=O)C=CC[N+](=O)[O-] + methane, C -> CC=CC(=O)CCN + nitromethane, C[N+](=O)[O-] | 5 |
| NCCC=CC(=O)CC(=O)O + chlorine, ClCl -> NC(Cl)CC=CC(=O)CC(=O)O + hydrogen chloride, Cl | -142 |
| NCCC=CC(=O)CC(F)(F)F + bromine, BrBr -> NCCC(Br)C(Br)C(=O)CC(F)(F)F | -102 |
| NCCC=CC(=O)CCN + hydrogen cyanide, C#N -> N#CC(O)(C=CCCN)CCN | -45 |
| NCCC=CC(=O)CCc1ccccc1 + hydroxylamine, NO -> NCCC=CC(CCc1ccccc1)=NO + water, O | -50 |
| NCCC=CC(=O)CCl + chlorine, ClCl -> NCC(Cl)C=CC(=O)CCl + hydrogen chloride, Cl | -126 |
| NCCC=CC(=O)CF + hydroxylamine, NO -> NCCC=CC(CF)=NO + water, O | -49 |
| NCCC=CC(=O)CO + hydrogen, [H][H] -> NCCCCC(=O)CO | -113 |
| NCCC=CC(=O)CS + hydrogen, [H][H] -> NCCCCC(=O)CS | -110 |
| O=C(C=CCBr)CBr + hydrogen chloride, Cl -> O=C(C=CCBr)CCl + hydrogen bromide, Br | 11 |